# Bond lengths and angles, computed (isolated molecules, atoms numbered as in the SMILES, hydrogens last)

## CC[C@@H]1CC[C@H](CF)C1=O

bond	length (Å)
C1-C2	1.521
C2-C3	1.538
C3-C4	1.531
C4-C5	1.536
C5-C6	1.528
C6-C7	1.507
C7-F8	1.392
C6-C9	1.533
C9=O10	1.207
C9-C3	1.519
C1-H11	1.090
C1-H12	1.089
C1-H13	1.088
C2-H14	1.092
C2-H15	1.093
C3-H16	1.090
C4-H17	1.089
C4-H18	1.092
C5-H19	1.088
C5-H20	1.090
C6-H21	1.095
C7-H22	1.089
C7-H23	1.089

angle	value (degrees)
C1-C2-C3	113.3
C2-C3-C4	112.1
C2-C3-C9	109.1
C4-C3-C9	103.0
C3-C4-C5	104.5
C4-C5-C6	103.8
C5-C6-C7	116.5
C5-C6-C9	104.7
C7-C6-C9	111.6
C6-C7-F8	109.3
C6-C9-O10	124.0
C6-C9-C3	109.3
O10-C9-C3	126.7

## CC(C)(Br)[C@@H]1CCC[C@@]23N[C@@H](CCO)C[C@@H](NCN)[C@@H]2CC[C@@H]13

bond	length (Å)
C1-C2	1.522
C2-C3	1.516
C2-Br4	1.998
C2-C5	1.545
C5-C6	1.545
C6-C7	1.525
C7-C8	1.522
C8-C9	1.528
C9-N10	1.467
N10-C11	1.464
C11-C12	1.529
C12-C13	1.522
C13-O14	1.415
C11-C15	1.519
C15-C16	1.525
C16-N17	1.466
N17-C18	1.462
C18-N19	1.446
C16-C20	1.535
C20-C21	1.531
C21-C22	1.543
C22-C23	1.546
C23-C5	1.547
C20-C9	1.543
C23-C9	1.556
C1-H24	1.089
C1-H25	1.090
C1-H26	1.087
C3-H27	1.092
C3-H28	1.086
C3-H29	1.089
C5-H30	1.094
C6-H31	1.093
C6-H32	1.089
C7-H33	1.091
C7-H34	1.093
C8-H35	1.093
C8-H36	1.091
N10-H37	1.011
C11-H38	1.102
C12-H39	1.094
C12-H40	1.093
C13-H41	1.095
C13-H42	1.090
O14-H43	0.969
C15-H44	1.092
C15-H45	1.094
C16-H46	1.096
N17-H47	1.013
C18-H48	1.095
C18-H49	1.089
N19-H50	1.011
N19-H51	1.012
C20-H52	1.093
C21-H53	1.088
C21-H54	1.089
C22-H55	1.090
C22-H56	1.091
C23-H57	1.090

angle	value (degrees)
C1-C2-C3	110.0
C1-C2-Br4	104.8
C1-C2-C5	111.5
C3-C2-Br4	105.9
C3-C2-C5	117.3
Br4-C2-C5	106.3
C2-C5-C6	113.8
C2-C5-C23	116.9
C6-C5-C23	111.6
C5-C6-C7	115.3
C6-C7-C8	109.9
C7-C8-C9	111.6
C8-C9-N10	106.5
C8-C9-C20	110.1